# Computed enthalpies of isomers (isolated molecules, 298.15 K, ±0.4 kcal/mol)

## C7H13ClS

isomer: relative enthalpy (kcal/mol)
CS[C@@H]1CC[C@@H](Cl)CC1: 0.0
C=C(C)[C@H](Cl)CCSC: 18.6
SCC[C@H](Cl)C1CCC1: 22.3
SCC[C@H](CCl)C1CC1: 26.6

## C7H9NO

C=CCC#CCC(N)=O: 0.0
C=C(C)CC#CC(N)=O: 1.0